## Electron affinities of radicals, calculated (gas phase, 298.15 K, ±2 kJ/mol)

radical: anion; electron affinity (kJ/mol)
- O=C1CC(Cl)CCN1[S]: O=C1CC(Cl)CCN1[S-]; 220.1
- CC(C)(C)N1CCC([NH])CC1=O: CC(C)(C)N1CCC([NH-])CC1=O; 125.7
- CC(C)(C)N1CCC(N)[CH]C1=O: CC(C)(C)N1CCC(N)[CH-]C1=O; 157.8
- CN(C)CC=N[CH]C(N)=O: CN(C)CC=N[CH-]C(N)=O; 170.0
- CN(C)CC=NCC([NH])=O: CN(C)CC=NCC([NH-])=O; 299.8
- [O]c1nc2ccc(Cl)cc2[nH]1: [O-]c1nc2ccc(Cl)cc2[nH]1; 281.6
- OC1=Nc2ccc(Cl)cc2[N]1: Oc1nc2ccc(Cl)cc2[n-]1; 312.4
- CC(=O)[N]c1cscc1C(=O)O: CC(=O)[N-]c1cscc1C(=O)O; 306.6
- CC(=O)Nc1cscc1C([O])=O: CC(=O)Nc1cscc1C(=O)[O-]; 414.6
- [CH2]C(=O)Nc1onc(C(CO)(CB(O)O)C(N)=O)c1C(C)(C)C: [CH2-]C(=O)Nc1onc(C(CO)(CB(O)O)C(N)=O)c1C(C)(C)C; 257.2
- CC(=O)[N]c1onc(C(CO)(CB(O)O)C(N)=O)c1C(C)(C)C: CC(=O)[N-]c1onc(C(CO)(CB(O)O)C(N)=O)c1C(C)(C)C; 326.1
- CC(=O)Nc1onc(C(CO)(CB([O])O)C(N)=O)c1C(C)(C)C: CC(=O)Nc1onc(C(CO)(CB([O-])O)C(N)=O)c1C(C)(C)C; 335.5
- CC(=O)Nc1onc(C(CO)(CB(O)O)C([NH])=O)c1C(C)(C)C: CC(=O)Nc1onc(C(CO)(CB(O)O)C([NH-])=O)c1C(C)(C)C; 374.3
- FC(F)(F)C1=NC=C[N]1: FC(F)(F)c1ncc[n-]1; 325.7